Calculated forces (±0.9 kJ/mol/Å), one bond to hydrogen stretched or pressed. Atoms in the order of the SMILES, hydrogens last

molecule,bond,relaxed length (Å),length (Å),"force on H, away from its neighbour (kJ/mol/Å)",energy above the relaxed shape (kJ/mol)
COC(=O)[C@@H](CC=O)C[N+](=O)[O-],C6–H18,1.092,1.201,-252.4,15.2